## Calculated vibrations (isolated molecules, harmonic)

### C#C[C@@H]([C@@H](OC(N)=O)n1cncn1)[P@](CC(=O)OC)c1cnsc1, C13H14N5O4PS

Harmonic vibrations (cm^-1): 14, 22, 30, 43, 47, 52, 59, 63, 73, 76, 80, 127, 135, 148, 159, 172, 185, 214, 225, 243, 248, 280, 324, 330, 376, 402, 404, 418, 441, 469, 502, 515, 536, 582, 587, 636, 638, 660, 663, 674, 686, 693, 708, 752, 777, 787, 795, 828, 838, 862, 874, 878, 904, 910, 911, 934, 939, 968, 1015, 1034, 1040, 1082, 1112, 1121, 1134, 1163, 1169, 1171, 1185, 1198, 1223, 1224, 1246, 1270, 1309, 1319, 1330, 1335, 1350, 1376, 1384, 1402, 1421, 1438, 1477, 1480, 1497, 1508, 1515, 1553, 1627, 1780, 1818, 2166, 3052, 3068, 3089, 3113, 3120, 3152, 3184, 3210, 3226, 3271, 3275, 3457, 3613, 3744
Zero-point energy: 172.9 kcal/mol
Entropy at 298.15 K (vibrations below 60 cm^-1 counted as 60): 704.9 J/(mol K)
Rotational constants (GHz): 0.237, 0.178, 0.128

### C#C[C@@H]([C@H](OC(N)=O)n1cncn1)[P@](CC(=O)OC)c1cnsc1, C13H14N5O4PS

Harmonic vibrations (cm^-1): 12, 23, 30, 41, 48, 54, 60, 65, 72, 82, 92, 128, 135, 147, 158, 172, 186, 217, 227, 241, 248, 254, 273, 321, 331, 383, 402, 420, 440, 470, 503, 518, 540, 559, 582, 634, 637, 657, 661, 673, 686, 703, 709, 752, 781, 783, 792, 828, 835, 862, 871, 876, 908, 910, 912, 938, 952, 967, 1012, 1021, 1035, 1087, 1112, 1118, 1130, 1161, 1172, 1185, 1189, 1198, 1223, 1224, 1244, 1252, 1308, 1318, 1329, 1335, 1353, 1376, 1384, 1402, 1420, 1435, 1480, 1481, 1497, 1508, 1515, 1552, 1624, 1781, 1817, 2164, 3055, 3068, 3085, 3112, 3120, 3151, 3184, 3210, 3227, 3269, 3273, 3457, 3629, 3766
Zero-point energy: 172.7 kcal/mol
Entropy at 298.15 K (vibrations below 60 cm^-1 counted as 60): 706.1 J/(mol K)
Rotational constants (GHz): 0.240, 0.167, 0.138

### c1ccc(-c2ccc(-c3cccs3)cc2)cc1, C16H12S

Harmonic vibrations (cm^-1): 35, 40, 72, 75, 120, 145, 211, 238, 305, 383, 406, 410, 415, 420, 504, 521, 560, 593, 622, 625, 647, 678, 706, 710, 739, 763, 768, 777, 838, 850, 859, 860, 870, 916, 933, 971, 979, 987, 990, 1005, 1014, 1025, 1044, 1061, 1072, 1100, 1101, 1133, 1173, 1200, 1209, 1238, 1289, 1291, 1314, 1318, 1340, 1357, 1388, 1436, 1474, 1482, 1524, 1549, 1581, 1602, 1629, 1652, 1660, 3174, 3177, 3179, 3182, 3190, 3192, 3197, 3198, 3208, 3211, 3226, 3255
Zero-point energy: 143.2 kcal/mol
Entropy at 298.15 K (vibrations below 60 cm^-1 counted as 60): 486.3 J/(mol K)
Rotational constants (GHz): 1.883, 0.162, 0.154

### C=C/N=C/C=C\[C@@H]1CO1, C7H9NO

Harmonic vibrations (cm^-1): 47, 82, 93, 160, 202, 220, 314, 323, 442, 519, 529, 662, 721, 798, 848, 852, 924, 951, 962, 970, 996, 1012, 1057, 1097, 1159, 1165, 1177, 1210, 1266, 1282, 1327, 1346, 1389, 1434, 1467, 1526, 1627, 1662, 1699, 3045, 3092, 3110, 3164, 3167, 3172, 3194, 3207, 3266
Zero-point energy: 91.4 kcal/mol
Entropy at 298.15 K (vibrations below 60 cm^-1 counted as 60): 399.2 J/(mol K)
Rotational constants (GHz): 6.566, 0.547, 0.522

### C=CN1CCO[C@@H](N(C)C)C1, C8H16N2O

Harmonic vibrations (cm^-1): 60, 81, 140, 157, 196, 214, 232, 268, 274, 327, 333, 377, 406, 441, 502, 577, 585, 629, 717, 814, 828, 860, 897, 940, 994, 999, 1031, 1071, 1073, 1078, 1119, 1127, 1131, 1159, 1193, 1196, 1230, 1243, 1276, 1313, 1325, 1334, 1347, 1376, 1387, 1406, 1420, 1440, 1448, 1466, 1479, 1490, 1492, 1497, 1504, 1508, 1512, 1528, 1682, 2965, 2990, 2994, 3000, 3004, 3004, 3083, 3088, 3095, 3103, 3110, 3123, 3141, 3164, 3178, 3266
Zero-point energy: 151.6 kcal/mol
Entropy at 298.15 K (vibrations below 60 cm^-1 counted as 60): 434.9 J/(mol K)
Rotational constants (GHz): 2.396, 0.643, 0.568

### CN(C)/C=C\c1cccc(C(F)F)c1, C11H13F2N

Harmonic vibrations (cm^-1): 14, 42, 66, 80, 139, 157, 178, 200, 211, 267, 292, 316, 340, 400, 438, 442, 473, 537, 557, 574, 683, 709, 744, 752, 781, 825, 877, 928, 949, 954, 976, 998, 1015, 1066, 1079, 1094, 1114, 1126, 1131, 1176, 1187, 1190, 1231, 1269, 1277, 1319, 1348, 1367, 1391, 1401, 1448, 1451, 1476, 1483, 1496, 1505, 1509, 1519, 1529, 1632, 1655, 1686, 2970, 2986, 3086, 3090, 3092, 3125, 3138, 3164, 3175, 3178, 3197, 3199, 3217
Zero-point energy: 138.2 kcal/mol
Entropy at 298.15 K (vibrations below 60 cm^-1 counted as 60): 487.6 J/(mol K)
Rotational constants (GHz): 0.991, 0.451, 0.329